Conformers of COCN[C@H](Br)C(=O)O (calculated, isolated molecules, atoms numbered as in the SMILES, hydrogens last, machine-learned potential, ±0.004 eV)

{"conformer": "1", "shape": "C1-O2-C3-N4 69°; O2-C3-N4-C5 -161°; C3-N4-C5-Br6 -60°; N4-C5-C7-O8 26°; C5-C7-O9-H17 -177°", "relative_energy_ev": 0.000}
{"conformer": "2", "shape": "C1-O2-C3-N4 -71°; O2-C3-N4-C5 -69°; C3-N4-C5-Br6 -67°; N4-C5-C7-O8 -139°; C5-C7-O9-H17 179°", "relative_energy_ev": 0.011}
{"conformer": "3", "shape": "C1-O2-C3-N4 170°; O2-C3-N4-C5 -64°; C3-N4-C5-Br6 -61°; N4-C5-C7-O8 26°; C5-C7-O9-H17 -177°", "relative_energy_ev": 0.014}
{"conformer": "4", "shape": "C1-O2-C3-N4 70°; O2-C3-N4-C5 -162°; C3-N4-C5-Br6 -63°; N4-C5-C7-O8 -140°; C5-C7-O9-H17 179°", "relative_energy_ev": 0.045}
{"conformer": "5", "shape": "C1-O2-C3-N4 170°; O2-C3-N4-C5 -65°; C3-N4-C5-Br6 -64°; N4-C5-C7-O8 -141°; C5-C7-O9-H17 179°", "relative_energy_ev": 0.075}